Calculated conformers (gas phase, atoms numbered as in the SMILES, hydrogens last, from a machine-learned potential, ±0.1 kcal/mol):

**COC(=O)c1nc(C2CC2)c[nH]1**

conformer: shape | relative energy (kcal/mol)
- 1: C1-O2-C3-O4 0°; O2-C3-C5-N6 -180°; N6-C7-C8-C9 35° | 0.00
- 2: C1-O2-C3-O4 0°; O2-C3-C5-N6 0°; N6-C7-C8-C9 145° | 0.12
- 3: C1-O2-C3-O4 0°; O2-C3-C5-N6 0°; N6-C7-C8-C9 -110° | 0.59
- 4: C1-O2-C3-O4 0°; O2-C3-C5-N6 -180°; N6-C7-C8-C9 -145° | 2.04

**COC(=O)c1nc(Cc2ccccc2)c[nH]1**

- 1: C1-O2-C3-O4 0°; O2-C3-C5-N6 0°; N6-C7-C8-C9 180°; C7-C8-C9-C10 -89° | 0.00
- 2: C1-O2-C3-O4 0°; O2-C3-C5-N6 -1°; N6-C7-C8-C9 77°; C7-C8-C9-C10 -64° | 0.65
- 3: C1-O2-C3-O4 -1°; O2-C3-C5-N6 -2°; N6-C7-C8-C9 83°; C7-C8-C9-C10 128° | 0.66

**COC(=O)c1nc(N(C)C)c[nH]1**

- 1: C1-O2-C3-O4 0°; O2-C3-C5-N6 -1°; N6-C7-N8-C9 168° | 0.00
- 2: C1-O2-C3-O4 0°; O2-C3-C5-N6 179°; N6-C7-N8-C9 168° | 1.79
- 3: C1-O2-C3-O4 -178°; O2-C3-C5-N6 2°; N6-C7-N8-C9 169° | 5.30